Calculated conformers (isolated molecules, atoms numbered as in the SMILES, hydrogens last, ±0.4 kJ/mol)

Fc1ccc(-c2ccc(C(F)(F)F)cc2)cc1

conformer: shape | ΔE (kJ/mol)
1: C4-C5-C6-C7 141°; C8-C9-C10-F11 -159° | 0.0
2: C4-C5-C6-C7 90°; C8-C9-C10-F11 89° | 9.2

Fc1ccc(-c2ccc(C3CC3)cc2)cc1

1: C4-C5-C6-C7 39°; C8-C9-C10-C11 146° | 0.0
2: C4-C5-C6-C7 -39°; C8-C9-C10-C11 -133° | 4.1

Fc1ccc(-c2ccc(OC(F)(F)F)cc2)cc1

1: C4-C5-C6-C7 141°; C8-C9-O10-C11 91°; C9-O10-C11-F12 -180° | 0.0
2: C4-C5-C6-C7 -39°; C8-C9-O10-C11 175°; C9-O10-C11-F12 63° | 1.8
3: C4-C5-C6-C7 -139°; C8-C9-O10-C11 135°; C9-O10-C11-F12 74° | 2.6

N#CCc1ccc(-c2ccco2)cc1

1: C2-C3-C4-C5 14°; C6-C7-C8-C9 -3° | 0.0
2: C2-C3-C4-C5 31°; C6-C7-C8-C9 -168° | 1.1

N#CCc1ccc(C(F)F)cc1

1: C2-C3-C4-C5 90°; C6-C7-C8-F9 31° | 0.0
2: C2-C3-C4-C5 90°; C6-C7-C8-F9 -151° | 0.9

N#CCc1ccc(C=O)cc1

1: C2-C3-C4-C5 -179°; C6-C7-C8-O9 1° | 0.0
2: C2-C3-C4-C5 84°; C6-C7-C8-O9 179° | 3.7